## Bonds broken and formed, computed (isolated molecules, 298.15 K, bond dissociation enthalpies in kJ/mol, ±2 kJ/mol)

CC#CC1=CCCS1(=O)=O + BrBr → CC#CBr + O=S1(=O)CCC=C1Br; broken C-C in CC#CC1=CCCS1(=O)=O 601, Br-Br in BrBr 192; formed C-Br in CC#CBr 400, C-Br in O=S1(=O)CCC=C1Br 348; ΔH 793 - 748 = 45 kJ/mol